Bonds broken and formed (calculated, gas phase, 298.15 K, bond dissociation enthalpies in kcal/mol, from a machine-learned potential, ±0.6 kcal/mol)

CC(=O)CNc1cccc([N+](=O)[O-])c1 + Br → CC(=O)Br + CNc1cccc([N+](=O)[O-])c1
Broken: C-C in CC(=O)CNc1cccc([N+](=O)[O-])c1 76.6, Br-H in Br 87.2
Formed: C-Br in CC(=O)Br 69.3, C-H in CNc1cccc([N+](=O)[O-])c1 92.1
ΔH = 163.8 - 161.4 = 2.4 kcal/mol